Calculated positions (Å), relaxed molecules. Atoms in the order of the SMILES, hydrogens last

CC#C[C@H]1O[C@@H]1Cl:

12
CC#C[C@H]1O[C@@H]1Cl
C -0.966 -1.418 -2.088
C -0.301 -0.785 -0.955
C 0.253 -0.258 -0.024
C 0.911 0.358 1.097
O 1.487 1.674 0.880
C 0.384 1.571 1.721
Cl 0.658 1.864 3.427
H -0.285 -1.500 -2.933
H -1.831 -0.836 -2.400
H -1.303 -2.418 -1.822
H 1.527 -0.279 1.718
H -0.533 2.029 1.380

COCC(=O)/C=C(/O)CF:

19
COCC(=O)/C=C(/O)CF
C -0.229 0.978 -3.368
O -0.222 0.813 -1.967
C 0.371 -0.404 -1.602
C 0.356 -0.612 -0.100
O 0.868 -1.636 0.338
C -0.264 0.399 0.735
C -0.316 0.249 2.073
O -0.893 1.193 2.827
C 0.241 -0.934 2.826
F -0.013 -0.738 4.186
H 0.788 0.981 -3.769
H -0.798 0.180 -3.853
H -0.701 1.934 -3.577
H 1.415 -0.453 -1.929
H -0.155 -1.254 -2.054
H -0.689 1.279 0.280
H -0.838 0.911 3.748
H -0.233 -1.861 2.518
H 1.314 -1.025 2.688

C[S@](=O)CBC(=O)O:

15
C[S@](=O)CBC(=O)O
C 0.391 1.617 -1.294
S -1.178 0.789 -1.597
O -2.212 1.551 -0.865
C -0.819 -0.710 -0.620
B -0.437 -0.393 0.855
C 0.835 -1.065 1.485
O 1.907 -0.576 1.192
O 0.713 -2.114 2.309
H 1.212 0.978 -1.614
H 0.472 1.850 -0.233
H 0.377 2.536 -1.874
H -0.091 -1.304 -1.175
H -1.776 -1.241 -0.634
H -1.006 0.443 1.474
H 1.608 -2.359 2.589